Bond dissociation enthalpy by substituent (calculated, gas phase, 298.15 K, ±2 kJ/mol)

substituent: molecule; product; bond dissociation enthalpy (kJ/mol)
hydroxy: Oc1c[nH]c2cc(Br)ccc12; Oc1[c][nH]c2cc(Br)ccc12 + [H]; 471.7
hydroxymethyl: OCc1c[nH]c2cc(Br)ccc12; OCc1[c][nH]c2cc(Br)ccc12 + [H]; 499.5
ethynyl: C#Cc1c[nH]c2cc(Br)ccc12; C#Cc1[c][nH]c2cc(Br)ccc12 + [H]; 503.4
methyl: Cc1c[nH]c2cc(Br)ccc12; Cc1[c][nH]c2cc(Br)ccc12 + [H]; 499.3
isopropyl: CC(C)c1c[nH]c2cc(Br)ccc12; CC(C)c1[c][nH]c2cc(Br)ccc12 + [H]; 497.8
carboxy: O=C(O)c1c[nH]c2cc(Br)ccc12; O=C(O)c1[c][nH]c2cc(Br)ccc12 + [H]; 504.4
aminomethyl: NCc1c[nH]c2cc(Br)ccc12; NCc1[c][nH]c2cc(Br)ccc12 + [H]; 499.0
phenyl: Brc1ccc2c(-c3ccccc3)c[nH]c2c1; Brc1ccc2c(-c3ccccc3)[c][nH]c2c1 + [H]; 499.7